**Calculated electron affinities of radicals (gas phase, 298.15 K, ±2 kJ/mol)**

radical	anion	electron affinity (kJ/mol)
[NH]CC([SiH3])Cc1ccc(Cl)cc1	[NH-]CC([SiH3])Cc1ccc(Cl)cc1	130
CO[C](N)C(=O)OC[N+](=O)[O-]	CO[C-](N)C(=O)OC[N+](=O)[O-]	151
CN(C)C(O)C=Cc1ccc([NH])cc1	CN(C)C(O)C=Cc1ccc([NH-])cc1	191
COC([NH])C(=O)OC[N+](=O)[O-]	COC([NH-])C(=O)OC[N+](=O)[O-]	206
CN(C)C([O])C=Cc1ccc(N)cc1	CN(C)C([O-])C=Cc1ccc(N)cc1	235
C=CCN(C)C(=O)[CH]C(N)=O	C=CCN(C)C(=O)[CH-]C(N)=O	247
[CH2]C(=O)CC(=O)Nc1cccc(C=C)c1	C=Cc1cccc(NC(=O)CC([CH2-])=O)c1	271
C=Cc1cccc([N]C(=O)CC(C)=O)c1	C=Cc1cccc([N-]C(=O)CC(C)=O)c1	303
C=Cc1cccc(NC(=O)[CH]C(C)=O)c1	C=Cc1cccc(NC(=O)[CH-]C(C)=O)c1	303
C=CCN(C)C(=O)CC([NH])=O	C=CCN(C)C(=O)CC([NH-])=O	306